Electron affinities of radicals (calculated, gas phase, 298.15 K, from a machine-learned potential, ±0.4 kcal/mol):

radical,anion,electron affinity (kcal/mol)
[CH2]C(=O)C(C)=N,[CH2-]C(=O)C(C)=N,53.5
CC(=N)C([NH])=O,CC(=N)C([NH-])=O,77.9